**Isomers (computed, isolated molecules, 298.15 K)**

C12H18N2O (±0.2 kcal/mol)

isomer,enthalpy above the lowest of these (kcal/mol)
COCCN(C)/C=C\c1ccc(N)cc1,3.8
COCCN(C)/C=C/c1ccc(N)cc1,0.0

C7H13NO (±0.19 kcal/mol)

isomer,enthalpy above the lowest of these (kcal/mol)
C1C[C@@H]2OCC[C@H]2CN1,2.7
C1C[C@@H]2OCC[C@@H]2CN1,0.0

C3H5BFNO3 (±0.4 kcal/mol)

isomer,enthalpy above the lowest of these (kcal/mol)
N#C[C@@](O)(CF)B(O)O,0.0
O=C(CF)/N=C/B(O)O,3.6

C5H8O3Si (±0.19 kcal/mol)

isomer,enthalpy above the lowest of these (kcal/mol)
O=CCOC(=O)/C=C/[SiH3],0.5
O=CCOC(=O)/C=C\[SiH3],0.0

C12H21NOS (±0.2 kcal/mol)

isomer,enthalpy above the lowest of these (kcal/mol)
C1CCC[C@@]23OCS[C@H]2CNC[C@H]3CC1,5.8
C1CCC[C@@]23OCS[C@H]2CNC[C@@H]3CC1,10.0
C1CCC[C@@]23OCS[C@@H]2CNC[C@@H]3CC1,0.0
C1CCC[C@@]23OCS[C@@H]2CNC[C@H]3CC1,1.1

C5H7NO2 (±0.4 kcal/mol)

isomer,enthalpy above the lowest of these (kcal/mol)
N/C=C/C=C/C(=O)O,0.0
NC1=C[C@@H]1CC(=O)O,34.5
C#CCN(C=O)CO,40.4

C7H12N2O3S (±0.2 kcal/mol)

isomer,enthalpy above the lowest of these (kcal/mol)
NC(=O)CO[C@@]1(/C=N\O)CCSC1,3.5
NC(=O)CO[C@@]1(/C=N/O)CCSC1,0.0

C12H13F3N2O (±0.3 kcal/mol)

isomer,enthalpy above the lowest of these (kcal/mol)
CN(C)CC(=O)/N=C/c1ccc(C(F)(F)F)cc1,0.0
CN(C)CC(=O)/N=C\c1ccc(C(F)(F)F)cc1,3.0